**Calculated geometry (gas phase, Å, at the energy minimum)**

CCOc1ccc(C(C)(C)[C@H](S)C(N)=O)c(Cc2ncon2)c1, C16H21N3O3S

44
CCOc1ccc(C(C)(C)[C@H](S)C(N)=O)c(Cc2ncon2)c1 C16H21N3O3S
C 0.598 0.163 -0.022
N -0.725 0.991 -2.733
H 0.263 2.265 -0.491
H 4.329 -3.449 -0.305
C 0.055 2.410 2.105
H -1.255 0.684 -4.775
H -1.625 2.098 -0.091
C 1.238 -0.974 -0.536
O 0.737 1.001 -4.379
O -3.834 0.176 1.316
C -3.032 0.603 0.502
N -2.938 0.121 -0.753
H -3.520 -0.664 -0.985
H -1.940 1.766 3.616
C 3.918 -2.804 -1.079
H -0.720 0.510 3.811
H 1.860 -0.851 -1.412
H 4.593 -2.815 -1.935
C -0.343 -1.205 1.689
H 0.130 -3.299 1.631
C 2.550 -3.303 -1.496
C 1.083 -2.221 0.049
C -1.512 0.876 3.157
C -0.528 0.872 -4.003
C 0.556 1.223 -2.267
C -0.199 0.077 1.131
H 2.614 -4.326 -1.859
H -0.472 3.200 2.638
H 3.874 -1.788 -0.692
C -2.062 1.738 0.839
N 1.466 1.238 -3.199
H -0.964 -1.335 2.560
O 1.646 -3.373 -0.398
C -0.921 1.264 1.796
H 0.848 2.032 2.750
H 1.909 1.721 -0.738
S -3.034 3.151 1.445
C 0.270 -2.330 1.174
H 0.523 2.858 1.234
H -3.889 2.399 2.149
H -2.232 0.430 -1.406
H -2.298 0.131 3.083
C 0.863 1.429 -0.826
H 2.123 -2.694 -2.295

Rotational constants (GHz): 0.325, 0.184, 0.144

NC/C=N/N, C2H7N3

12
NC/C=N/N C2H7N3
H -1.720 -0.695 1.059
H 1.086 2.466 0.050
H 1.405 2.118 -1.540
H -0.265 -1.545 1.494
N 0.624 0.608 -0.571
N 1.404 1.755 -0.600
C -0.721 -0.953 0.697
C 0.072 0.314 0.537
H 0.172 0.966 1.412
N -0.852 -1.784 -0.484
H 0.072 -2.010 -0.830
H -1.276 -1.239 -1.224

Rotational constants (GHz): 15.316, 2.761, 2.410

NC/C=N\N, C2H7N3

12
NC/C=N\N C2H7N3
N -0.574 -0.102 -1.759
H 1.321 -0.245 1.550
N -0.783 -0.374 1.120
H -1.145 0.224 -2.519
H 0.842 -1.285 0.205
H 1.611 1.536 -0.029
H -1.126 -0.434 -0.973
C 0.629 -0.339 0.710
N 0.313 0.892 -1.410
H -1.025 0.483 1.600
C 0.878 0.776 -0.265
H -0.940 -1.132 1.770

Rotational constants (GHz): 8.898, 4.137, 3.175

C[C@H](c1cncc(CO)c1)c1nc(N)sc1C(F)(F)F, C12H12F3N3OS

32
C[C@H](c1cncc(CO)c1)c1nc(N)sc1C(F)(F)F C12H12F3N3OS
H 2.763 -3.160 -2.207
H 2.377 -3.962 -0.019
H -2.323 0.120 0.543
C 1.146 -2.098 -1.303
H 2.654 4.011 0.894
C -1.237 2.522 0.287
S -0.146 3.860 0.388
C 0.252 -2.509 -2.286
N 2.290 3.210 1.378
H 1.332 -0.933 0.494
C -1.261 0.011 0.765
C -0.667 -0.884 -0.302
C 2.582 -2.539 -1.325
H -1.585 0.050 2.906
N -1.033 -2.151 -2.323
H -2.509 -1.064 -1.394
H 2.956 2.466 1.505
C -2.626 2.689 -0.215
C 0.667 -1.273 -0.289
H -0.066 -0.707 2.424
H 0.590 -3.159 -3.086
N 0.673 1.526 1.117
F -2.849 3.951 -0.600
H 3.242 -1.675 -1.388
F -2.887 1.899 -1.265
O 2.967 -3.214 -0.135
H -1.593 -1.573 2.196
C -0.635 1.378 0.717
C 1.053 2.764 0.993
C -1.116 -0.594 2.163
C -1.465 -1.353 -1.347
F -3.545 2.391 0.716

Rotational constants (GHz): 0.460, 0.208, 0.167